Conformers, calculated (gas phase, atoms numbered as in the SMILES, hydrogens last, from a machine-learned potential, ±0.4 kJ/mol)

**N[C@H](c1ccc(Cl)cc1)[C@H]1CC[C@H]2C[C@@H]3CC[C@@H]3[C@H]2S1**

conformer,shape,ΔE (kJ/mol)
1,H21-N1-C2-C3 -65°; N1-C2-C3-C4 -46°; N1-C2-C10-C11 174°; C2 on C10 equatorial; C14 on C13 axial; C18 on C19 equatorial,0.0
2,H21-N1-C2-C3 -63°; N1-C2-C3-C4 -31°; N1-C2-C10-C11 -72°; C2 on C10 equatorial; C14 on C13 axial; C18 on C19 equatorial,10.8
3,H21-N1-C2-C3 -175°; N1-C2-C3-C4 -47°; N1-C2-C10-C11 178°,17.0
4,H21-N1-C2-C3 -175°; N1-C2-C3-C4 -47°; N1-C2-C10-C11 177°,17.5
5,H21-N1-C2-C3 -174°; N1-C2-C3-C4 153°; N1-C2-C10-C11 72°,18.1

**N[C@H](c1ccc(Cl)cc1)[C@H]1CC[C@@H]2C[C@H]3CC[C@H]3[C@H]2S1**

conformer,shape,ΔE (kJ/mol)
1,H21-N1-C2-C3 176°; N1-C2-C3-C4 -46°; N1-C2-C10-C11 174°; C2 on C10 equatorial; C14 on C13 equatorial; C18 on C19 equatorial,0.0
2,H21-N1-C2-C3 -174°; N1-C2-C3-C4 149°; N1-C2-C10-C11 66°; C2 on C10 equatorial; C14 on C13 equatorial; C18 on C19 equatorial,4.5
3,H21-N1-C2-C3 73°; N1-C2-C3-C4 153°; N1-C2-C10-C11 -60°; C2 on C10 equatorial; C14 on C13 equatorial; C18 on C19 equatorial,7.0
4,H21-N1-C2-C3 57°; N1-C2-C3-C4 -67°; N1-C2-C10-C11 -179°; C2 on C10 equatorial; C14 on C13 equatorial; C18 on C19 equatorial,8.6
5,H21-N1-C2-C3 -59°; N1-C2-C3-C4 140°; N1-C2-C10-C11 66°; C2 on C10 equatorial; C14 on C13 equatorial; C18 on C19 equatorial,10.6

**N[C@H](c1ccc(Cl)cc1)[C@H]1CC[C@@H]2C[C@H]3CC[C@@H]3[C@H]2S1**

conformer,shape,ΔE (kJ/mol)
1,H21-N1-C2-C3 176°; N1-C2-C3-C4 -46°; N1-C2-C10-C11 173°; C2 on C10 equatorial; C14 on C13 equatorial; C18 on C19 equatorial,0.0
2,H21-N1-C2-C3 -173°; N1-C2-C3-C4 148°; N1-C2-C10-C11 66°; C2 on C10 equatorial; C14 on C13 equatorial; C18 on C19 equatorial,4.7
3,H21-N1-C2-C3 -47°; N1-C2-C3-C4 -27°; N1-C2-C10-C11 -60°; C2 on C10 equatorial; C14 on C13 equatorial; C18 on C19 equatorial,7.2
4,H21-N1-C2-C3 55°; N1-C2-C3-C4 114°; N1-C2-C10-C11 -179°; C2 on C10 equatorial; C14 on C13 equatorial; C18 on C19 equatorial,8.8
5,H21-N1-C2-C3 -60°; N1-C2-C3-C4 -42°; N1-C2-C10-C11 66°; C2 on C10 equatorial; C14 on C13 equatorial; C18 on C19 equatorial,10.8